Calculated conformers (isolated molecules, atoms numbered as in the SMILES, hydrogens last, from a machine-learned potential, ±0.4 kJ/mol)

CP(C)/C=C(\O)CCCO:

conformer: shape | relative energy (kJ/mol)
1: C1-P2-C4-C5 -130°; C4-C5-O6-H18 -1°; C4-C5-C7-C8 96°; C5-C7-C8-C9 52°; C7-C8-C9-O10 54° | 0.00
2: C1-P2-C4-C5 -131°; C4-C5-O6-H18 1°; C4-C5-C7-C8 117°; C5-C7-C8-C9 -49°; C7-C8-C9-O10 -55° | 2.09
3: C1-P2-C4-C5 -134°; C4-C5-O6-H18 1°; C4-C5-C7-C8 97°; C5-C7-C8-C9 71°; C7-C8-C9-O10 -74° | 2.60
4: C1-P2-C4-C5 129°; C4-C5-O6-H18 1°; C4-C5-C7-C8 117°; C5-C7-C8-C9 -62°; C7-C8-C9-O10 -61° | 2.95
5: C1-P2-C4-C5 -129°; C4-C5-O6-H18 0°; C4-C5-C7-C8 117°; C5-C7-C8-C9 -178°; C7-C8-C9-O10 -62° | 6.97

O=C(/C=C\[C@@H](O)[C@@H]1CO1)B(O)O:

1: O1-C2-C3-C4 18°; C3-C4-C5-O6 155°; C4-C5-O6-H16 162°; C4-C5-C7-C8 -84°; O1-C2-B10-O11 -2°; hydrogen bond O6-H···O9 2.16 Å; hydrogen bond O11-H···O1 2.26 Å | 0.00
2: O1-C2-C3-C4 -18°; C3-C4-C5-O6 71°; C4-C5-O6-H16 -75°; C4-C5-C7-C8 -107°; O1-C2-B10-O11 2°; hydrogen bond O6-H···O1 1.99 Å; hydrogen bond O11-H···O1 2.28 Å | 11.36
3: O1-C2-C3-C4 20°; C3-C4-C5-O6 155°; C4-C5-O6-H16 162°; C4-C5-C7-C8 -84°; O1-C2-B10-O11 3°; hydrogen bond O6-H···O9 2.15 Å; hydrogen bond O11-H···O1 2.23 Å | 14.63

CO[C@@H]1CCC[C@@H](c2ccccc2)N1:

1: C1-O2-C3-C4 -176°; C6-C7-C8-C9 77°; O2 on C3 axial; C8 on C7 equatorial | 0.00
2: C1-O2-C3-C4 -73°; C6-C7-C8-C9 76°; O2 on C3 axial; C8 on C7 equatorial | 4.41
3: C1-O2-C3-C4 -72°; C6-C7-C8-C9 84°; O2 on C3 axial; C8 on C7 equatorial | 4.51
4: C1-O2-C3-C4 -173°; C6-C7-C8-C9 -180°; O2 on C3 axial; C8 on C7 equatorial | 13.07

CO[C@@H]1CCC[C@H](c2ccccc2)N1:

1: C1-O2-C3-C4 56°; C6-C7-C8-C9 104°; O2 on C3 equatorial; C8 on C7 equatorial | 0.00
2: C1-O2-C3-C4 -172°; C6-C7-C8-C9 101°; O2 on C3 equatorial; C8 on C7 equatorial | 0.85
3: C1-O2-C3-C4 -168°; C6-C7-C8-C9 122°; O2 on C3 equatorial; C8 on C7 equatorial | 2.30
4: C1-O2-C3-C4 -82°; C6-C7-C8-C9 103°; O2 on C3 equatorial; C8 on C7 equatorial | 2.35
5: C1-O2-C3-C4 -173°; C6-C7-C8-C9 104° | 11.27

O=C(O)[C@@H]1CN(C2CC2)CCO1:

1: O1-C2-O3-H13 179°; O1-C2-C4-C5 -55°; C5-N6-C7-C8 84°; C2 on C4 equatorial; C7 on N6 equatorial; hydrogen bond O3-H···O12 1.89 Å | 0.00
2: O1-C2-O3-H13 0°; O1-C2-C4-C5 127°; C5-N6-C7-C8 -154°; C2 on C4 axial; C7 on N6 equatorial | 5.93
3: O1-C2-O3-H13 -179°; O1-C2-C4-C5 -35°; C5-N6-C7-C8 -83°; C2 on C4 axial; C7 on N6 equatorial; hydrogen bond O3-H···O12 2.01 Å | 7.07
4: O1-C2-O3-H13 179°; O1-C2-C4-C5 -146°; C5-N6-C7-C8 -154°; C2 on C4 axial; C7 on N6 equatorial; hydrogen bond O3-H···N6 1.80 Å | 9.51
5: O1-C2-O3-H13 0°; O1-C2-C4-C5 112°; C5-N6-C7-C8 84°; C2 on C4 equatorial; C7 on N6 equatorial | 10.35